Conformers of CS(=O)(=O)c1[nH]cnc1NC(=O)c1nc(S)nc(N)c1CCO (calculated, gas phase, atoms numbered as in the SMILES, hydrogens last, ±0.004 eV)

conformer: shape | energy above the lowest (eV)
- 1: C1-S2-C5-N6 -98°; N8-C9-N10-C11 144°; C9-N10-C11-O12 1°; N10-C11-C13-N14 21°; N14-C15-S16-H30 -179°; hydrogen bond N19-H···O23 2.03 Å | 0.000
- 2: C1-S2-C5-N6 -97°; N8-C9-N10-C11 146°; C9-N10-C11-O12 -3°; N10-C11-C13-N14 14°; N14-C15-S16-H30 3°; hydrogen bond N19-H···O23 2.12 Å | 0.004
- 3: C1-S2-C5-N6 -98°; N8-C9-N10-C11 46°; C9-N10-C11-O12 -172°; N10-C11-C13-N14 56°; N14-C15-S16-H30 4°; hydrogen bond O23-H···N8 1.97 Å | 0.192
- 4: C1-S2-C5-N6 -100°; N8-C9-N10-C11 30°; C9-N10-C11-O12 2°; N10-C11-C13-N14 5°; N14-C15-S16-H30 179°; hydrogen bond N19-H···O23 2.06 Å | 0.194